Relaxed molecules: computed positions (nm); atoms in the order of the SMILES, hydrogens last

Positions:
C1 -0.0531 0.1811 0.2488
C2 0.0390 0.0850 0.2319
C3 0.1359 0.0501 0.3412
C4 0.0520 0.0081 0.1090
C5 0.1398 -0.0942 0.0779
C6 0.1119 -0.1373 -0.0538
C7 0.0074 -0.0602 -0.1009
C8 -0.0599 -0.0610 -0.2255
C9 -0.1177 -0.0613 -0.3316
C10 -0.1868 -0.0624 -0.4601
N11 -0.0275 0.0272 -0.0009
H12 -0.0594 0.2356 0.3418
H13 -0.1240 0.2081 0.1718
H14 0.1186 0.1122 0.4288
H15 0.1254 -0.0544 0.3702
H16 0.2385 0.0647 0.3079
H17 0.2155 -0.1334 0.1435
H18 0.1611 -0.2151 -0.1093
H19 -0.1188 -0.0363 -0.5410
H20 -0.2685 0.0096 -0.4600
H21 -0.2284 -0.1609 -0.4807
H22 -0.1010 0.0949 -0.0090

Bonds of each atom but hydrogen, with their lengths:
C1: C2 0.1342, H12 0.1080, H13 0.1081
C2: C1 0.1342, C3 0.1502, C4 0.1456
C3: C2 0.1502, H14 0.1088, H15 0.1090, H16 0.1089
C4: C2 0.1456, C5 0.1384, N11 0.1370
C5: C4 0.1384, C6 0.1414, H17 0.1076
C6: C5 0.1414, C7 0.1381, H18 0.1075
C7: C6 0.1381, C8 0.1416, N11 0.1373
C8: C7 0.1416, C9 0.1208
C9: C8 0.1208, C10 0.1459
C10: C9 0.1459, H19 0.1089, H20 0.1089, H21 0.1089
N11: C4 0.1370, C7 0.1373, H22 0.1003

Double bond: C1=C2
Triple bond: C8#C9
Aromatic bonds: C4:C5, C4:N11, C5:C6, C6:C7, C7:N11

SMILES: C=C(C)c1ccc(C#CC)[nH]1


Positions:
F1 0.2387 0.1157 0.1562
C2 0.1435 0.2084 0.1690
F3 0.2043 0.3247 0.1961
F4 0.0697 0.1763 0.2752
C5 0.0602 0.2217 0.0434
C6 -0.0083 0.0980 0.0081
C7 -0.0653 -0.0042 -0.0208
C8 -0.1317 -0.1267 -0.0561
C9 -0.0530 -0.2558 -0.0541
C10 -0.0938 -0.1960 -0.1850
H11 0.1274 0.2534 -0.0362
H12 -0.0112 0.3020 0.0610
H13 -0.2354 -0.1331 -0.0267
H14 -0.1047 -0.3438 -0.0197
H15 0.0507 -0.2484 -0.0255
H16 -0.1735 -0.2433 -0.2403
H17 -0.0176 -0.1485 -0.2447

Bonds of each atom but hydrogen, with their lengths:
F1: C2 0.1335
C2: F1 0.1335, F3 0.1340, F4 0.1332, C5 0.1513
F3: C2 0.1340
F4: C2 0.1332
C5: C2 0.1513, C6 0.1457, H11 0.1089, H12 0.1089
C6: C5 0.1457, C7 0.1205
C7: C6 0.1205, C8 0.1437
C8: C7 0.1437, C9 0.1512, C10 0.1512, H13 0.1080
C9: C8 0.1512, C10 0.1496, H14 0.1077, H15 0.1078
C10: C8 0.1512, C9 0.1496, H16 0.1079, H17 0.1078

Triple bond: C6#C7

SMILES: FC(F)(F)CC#CC1CC1